# Electron affinities of radicals, computed (isolated molecules, 298.15 K, ±0.6 kcal/mol)

| radical | anion | electron affinity (kcal/mol) |
| --- | --- | --- |
| [NH]Cc1cccc(C(=O)CC=O)c1 | [NH-]Cc1cccc(C(=O)CC=O)c1 | 33.3 |
| [CH2]C(=O)c1ccc2c(C(C)(C)C)c[nH]c2c1 | [CH2-]C(=O)c1ccc2c(C(C)(C)C)c[nH]c2c1 | 46.0 |
| CC(=O)c1ccc2c(c1)[N]C=C2C(C)(C)C | CC(=O)c1ccc2c(C(C)(C)C)c[n-]c2c1 | 64.7 |
| NCc1cccc(C(=O)[CH]C=O)c1 | NCc1cccc(C(=O)[CH-]C=O)c1 | 69.4 |